Calculated bonds broken and formed (gas phase, 298.15 K, bond dissociation enthalpies in kJ/mol, ±1.9 kJ/mol):

CN(C)C=CC#N + water (O) -> N#CC=CO + dimethylamine (CNC); broken C-N in CN(C)C=CC#N 430, O-H in water (O) 496; formed C-O in N#CC=CO 483, N-H in dimethylamine (CNC) 393; ΔH 926 - 876 = 50 kJ/mol